Bond dissociation enthalpies (calculated, isolated molecules, 298.15 K, machine-learned potential, ±2 kJ/mol):

**CC(=O)OC1CCC(CC#N)C1**

{"bond": "C-C", "radicals_formed": "methyl radical, [CH3] + N#CCC1CCC(O[C]=O)C1", "bond_dissociation_enthalpy_kj_per_mol": 392.2}
{"bond": "C-O", "radicals_formed": "acetyl radical, C[C]=O + N#CCC1CCC([O])C1", "bond_dissociation_enthalpy_kj_per_mol": 417.1}
{"bond": "C-O", "radicals_formed": "CC([O])=O + N#CCC1C[CH]CC1", "bond_dissociation_enthalpy_kj_per_mol": 368.5}
{"bond": "C-C", "radicals_formed": "CC(=O)OC1C[CH]CC1 + [CH2]C#N", "bond_dissociation_enthalpy_kj_per_mol": 338.4}
{"bond": "C-C", "radicals_formed": "[CH2]C1CCC(OC(C)=O)C1 + [C]#N", "bond_dissociation_enthalpy_kj_per_mol": 508.5}
{"bond": "C-H", "radicals_formed": "[CH2]C(=O)OC1CCC(CC#N)C1 + hydrogen atom, [H]", "bond_dissociation_enthalpy_kj_per_mol": 411.8}
{"bond": "C-H", "radicals_formed": "CC(=O)O[C]1CCC(CC#N)C1 + hydrogen atom, [H]", "bond_dissociation_enthalpy_kj_per_mol": 411.0}
{"bond": "C-H", "radicals_formed": "CC(=O)OC1[CH]CC(CC#N)C1 + hydrogen atom, [H]", "bond_dissociation_enthalpy_kj_per_mol": 408.5}
{"bond": "C-H", "radicals_formed": "CC(=O)OC1C[CH]C(CC#N)C1 + hydrogen atom, [H]", "bond_dissociation_enthalpy_kj_per_mol": 407.6}
{"bond": "C-H", "radicals_formed": "CC(=O)OC1CC[C](CC#N)C1 + hydrogen atom, [H]", "bond_dissociation_enthalpy_kj_per_mol": 404.6}
{"bond": "C-H", "radicals_formed": "CC(=O)OC1CCC([CH]C#N)C1 + hydrogen atom, [H]", "bond_dissociation_enthalpy_kj_per_mol": 389.4}
{"bond": "C-H", "radicals_formed": "CC(=O)OC1[CH]C(CC#N)CC1 + hydrogen atom, [H]", "bond_dissociation_enthalpy_kj_per_mol": 409.6}

**C=CCSC=CBr**

{"bond": "C-C", "radicals_formed": "vinyl radical, [CH]=C + [CH2]SC=CBr", "bond_dissociation_enthalpy_kj_per_mol": 395.6}
{"bond": "C-S", "radicals_formed": "allyl radical, [CH2]C=C + [S]C=CBr", "bond_dissociation_enthalpy_kj_per_mol": 223.6}
{"bond": "C-S", "radicals_formed": "C=CC[S] + [CH]=CBr", "bond_dissociation_enthalpy_kj_per_mol": 362.0}
{"bond": "C-Br", "radicals_formed": "[CH]=CSCC=C + bromine atom, [Br]", "bond_dissociation_enthalpy_kj_per_mol": 339.2}
{"bond": "C-H", "radicals_formed": "[CH]=CCSC=CBr + hydrogen atom, [H]", "bond_dissociation_enthalpy_kj_per_mol": 466.1}
{"bond": "C-H", "radicals_formed": "C=[C]CSC=CBr + hydrogen atom, [H]", "bond_dissociation_enthalpy_kj_per_mol": 451.1}
{"bond": "C-H", "radicals_formed": "C=C[CH]SC=CBr + hydrogen atom, [H]", "bond_dissociation_enthalpy_kj_per_mol": 353.0}
{"bond": "C-H", "radicals_formed": "C=CCS[C]=CBr + hydrogen atom, [H]", "bond_dissociation_enthalpy_kj_per_mol": 431.6}
{"bond": "C-H", "radicals_formed": "C=CCSC=[C]Br + hydrogen atom, [H]", "bond_dissociation_enthalpy_kj_per_mol": 456.7}

**CC(=O)c1c(O)ccnc1SCNS(=O)(=O)c1cnc(NO)nn1**

{"bond": "C-C", "radicals_formed": "methyl radical, [CH3] + O=[C]c1c(O)ccnc1SCNS(=O)(=O)c1cnc(NO)nn1", "bond_dissociation_enthalpy_kj_per_mol": 357.0}
{"bond": "C-C", "radicals_formed": "acetyl radical, C[C]=O + O=S(=O)(NCSc1[c]c(O)ccn1)c1cnc(NO)nn1", "bond_dissociation_enthalpy_kj_per_mol": 422.7}
{"bond": "C-O", "radicals_formed": "CC(=O)c1[c]ccnc1SCNS(=O)(=O)c1cnc(NO)nn1 + hydroxyl radical, [OH]", "bond_dissociation_enthalpy_kj_per_mol": 495.4}
{"bond": "C-S", "radicals_formed": "CC(=O)c1[c]nccc1O + O=S(=O)(NC[S])c1cnc(NO)nn1", "bond_dissociation_enthalpy_kj_per_mol": 352.2}
{"bond": "C-S", "radicals_formed": "CC(=O)c1c(O)ccnc1[S] + [CH2]NS(=O)(=O)c1cnc(NO)nn1", "bond_dissociation_enthalpy_kj_per_mol": 315.2}
{"bond": "C-N", "radicals_formed": "[CH2]Sc1nccc(O)c1C(C)=O + [NH]S(=O)(=O)c1cnc(NO)nn1", "bond_dissociation_enthalpy_kj_per_mol": 378.4}
{"bond": "N-S", "radicals_formed": "CC(=O)c1c(O)ccnc1SC[NH] + O=[S](=O)c1cnc(NO)nn1", "bond_dissociation_enthalpy_kj_per_mol": 336.5}
{"bond": "C-S", "radicals_formed": "CC(=O)c1c(O)ccnc1SCN[S](=O)=O + ONc1nc[c]nn1", "bond_dissociation_enthalpy_kj_per_mol": 339.3}
{"bond": "C-N", "radicals_formed": "CC(=O)c1c(O)ccnc1SCNS(=O)(=O)c1cn[c]nn1 + [NH]O", "bond_dissociation_enthalpy_kj_per_mol": 383.1}
{"bond": "N-O", "radicals_formed": "CC(=O)c1c(O)ccnc1SCNS(=O)(=O)c1cnc([NH])nn1 + hydroxyl radical, [OH]", "bond_dissociation_enthalpy_kj_per_mol": 255.1}
{"bond": "C-H", "radicals_formed": "[CH2]C(=O)c1c(O)ccnc1SCNS(=O)(=O)c1cnc(NO)nn1 + hydrogen atom, [H]", "bond_dissociation_enthalpy_kj_per_mol": 398.5}
{"bond": "O-H", "radicals_formed": "CC(=O)c1c([O])ccnc1SCNS(=O)(=O)c1cnc(NO)nn1 + hydrogen atom, [H]", "bond_dissociation_enthalpy_kj_per_mol": 432.7}
{"bond": "C-H", "radicals_formed": "CC(=O)c1c(O)[c]cnc1SCNS(=O)(=O)c1cnc(NO)nn1 + hydrogen atom, [H]", "bond_dissociation_enthalpy_kj_per_mol": 489.0}
{"bond": "C-H", "radicals_formed": "CC(=O)c1c(O)c[c]nc1SCNS(=O)(=O)c1cnc(NO)nn1 + hydrogen atom, [H]", "bond_dissociation_enthalpy_kj_per_mol": 450.5}
{"bond": "C-H", "radicals_formed": "CC(=O)c1c(O)ccnc1S[CH]NS(=O)(=O)c1cnc(NO)nn1 + hydrogen atom, [H]", "bond_dissociation_enthalpy_kj_per_mol": 397.7}
{"bond": "N-H", "radicals_formed": "CC(=O)c1c(O)ccnc1SC[N]S(=O)(=O)c1cnc(NO)nn1 + hydrogen atom, [H]", "bond_dissociation_enthalpy_kj_per_mol": 453.2}
{"bond": "C-H", "radicals_formed": "CC(=O)c1c(O)ccnc1SCNS(=O)(=O)c1[c]nc(NO)nn1 + hydrogen atom, [H]", "bond_dissociation_enthalpy_kj_per_mol": 444.1}
{"bond": "N-H", "radicals_formed": "CC(=O)c1c(O)ccnc1SCNS(=O)(=O)c1cnc([N]O)nn1 + hydrogen atom, [H]", "bond_dissociation_enthalpy_kj_per_mol": 348.3}
{"bond": "O-H", "radicals_formed": "CC(=O)c1c(O)ccnc1SCNS(=O)(=O)c1cnc(N[O])nn1 + hydrogen atom, [H]", "bond_dissociation_enthalpy_kj_per_mol": 326.8}